Bond lengths and angles, calculated (isolated molecules, atoms numbered as in the SMILES, hydrogens last):

**C1CC[C@]23NCC[C@@H]2CS[C@H]3C1**

| bond | length (Å) |
| --- | --- |
| C1-C2 | 1.540 |
| C2-C3 | 1.543 |
| C3-C4 | 1.536 |
| C4-N5 | 1.482 |
| N5-C6 | 1.501 |
| C6-C7 | 1.575 |
| C7-C8 | 1.515 |
| C8-C9 | 1.518 |
| C9-S10 | 1.849 |
| S10-C11 | 1.828 |
| C11-C12 | 1.511 |
| C12-C1 | 1.541 |
| C8-C4 | 1.530 |
| C11-C4 | 1.537 |

| angle | value (degrees) |
| --- | --- |
| C2-C1-C12 | 114.5 |
| C1-C2-C3 | 115.9 |
| C2-C3-C4 | 106.9 |
| C3-C4-N5 | 104.3 |
| C3-C4-C8 | 122.0 |
| C3-C4-C11 | 103.2 |
| N5-C4-C8 | 99.9 |
| N5-C4-C11 | 123.2 |
| C8-C4-C11 | 105.9 |
| C4-N5-C6 | 101.7 |
| N5-C6-C7 | 109.1 |
| C6-C7-C8 | 97.7 |
| C7-C8-C9 | 136.1 |
| C7-C8-C4 | 101.7 |

**C/C=C/OCS(C)(=O)=O**

| bond | length (Å) |
| --- | --- |
| C1-C2 | 1.495 |
| C2=C3 | 1.327 |
| C3-O4 | 1.381 |
| O4-C5 | 1.393 |
| C5-S6 | 1.799 |
| S6-C7 | 1.763 |
| S6=O8 | 1.434 |
| S6=O9 | 1.434 |

| angle | value (degrees) |
| --- | --- |
| C1-C2-C3 | 122.6 |
| C2-C3-O4 | 120.6 |
| C3-O4-C5 | 115.8 |
| O4-C5-S6 | 112.8 |
| C5-S6-C7 | 103.0 |
| C5-S6-O8 | 108.0 |
| C5-S6-O9 | 106.5 |
| C7-S6-O8 | 108.0 |
| C7-S6-O9 | 109.5 |
| O8-S6-O9 | 120.5 |